Effects of one substituent, computed (isolated molecules, 298.15 K, machine-learned potential, ±0.6 kcal/mol):

Bond dissociation enthalpy

substituent: molecule | product | bond dissociation enthalpy (kcal/mol)
aminomethyl: CS(=O)(=O)C(CN)NC(=O)c1ccccc1 | CS(=O)(=O)C(CN)NC(=O)c1c[c]ccc1 + [H] | 112.9
nitro: CS(=O)(=O)C(NC(=O)c1ccccc1)[N+](=O)[O-] | CS(=O)(=O)C(NC(=O)c1c[c]ccc1)[N+](=O)[O-] + [H] | 113.2
H: CS(=O)(=O)CNC(=O)c1ccccc1 | CS(=O)(=O)CNC(=O)c1c[c]ccc1 + [H] | 113.1
acetyl: CC(=O)C(NC(=O)c1ccccc1)S(C)(=O)=O | CC(=O)C(NC(=O)c1c[c]ccc1)S(C)(=O)=O + [H] | 113.0
ethyl: CCC(NC(=O)c1ccccc1)S(C)(=O)=O | CCC(NC(=O)c1c[c]ccc1)S(C)(=O)=O + [H] | 113.0
methoxy: COC(NC(=O)c1ccccc1)S(C)(=O)=O | COC(NC(=O)c1c[c]ccc1)S(C)(=O)=O + [H] | 113.0
isopropyl: CC(C)C(NC(=O)c1ccccc1)S(C)(=O)=O | CC(C)C(NC(=O)c1c[c]ccc1)S(C)(=O)=O + [H] | 112.9
trifluoromethyl: CS(=O)(=O)C(NC(=O)c1ccccc1)C(F)(F)F | CS(=O)(=O)C(NC(=O)c1c[c]ccc1)C(F)(F)F + [H] | 113.1
dimethylamino: CN(C)C(NC(=O)c1ccccc1)S(C)(=O)=O | CN(C)C(NC(=O)c1c[c]ccc1)S(C)(=O)=O + [H] | 112.8
acetoxy: CC(=O)OC(NC(=O)c1ccccc1)S(C)(=O)=O | CC(=O)OC(NC(=O)c1c[c]ccc1)S(C)(=O)=O + [H] | 113.0
methylthio: CSC(NC(=O)c1ccccc1)S(C)(=O)=O | CSC(NC(=O)c1c[c]ccc1)S(C)(=O)=O + [H] | 113.2
cyano: CS(=O)(=O)C(C#N)NC(=O)c1ccccc1 | CS(=O)(=O)C(C#N)NC(=O)c1c[c]ccc1 + [H] | 113.2
cyclopropyl: CS(=O)(=O)C(NC(=O)c1ccccc1)C1CC1 | CS(=O)(=O)C(NC(=O)c1c[c]ccc1)C1CC1 + [H] | 113.0
methyl: CC(NC(=O)c1ccccc1)S(C)(=O)=O | CC(NC(=O)c1c[c]ccc1)S(C)(=O)=O + [H] | 113.0
hydroxy: CS(=O)(=O)C(O)NC(=O)c1ccccc1 | CS(=O)(=O)C(O)NC(=O)c1c[c]ccc1 + [H] | 113.0
formyl: CS(=O)(=O)C(C=O)NC(=O)c1ccccc1 | CS(=O)(=O)C(C=O)NC(=O)c1c[c]ccc1 + [H] | 113.1
bromo: CS(=O)(=O)C(Br)NC(=O)c1ccccc1 | CS(=O)(=O)C(Br)NC(=O)c1c[c]ccc1 + [H] | 113.2
ethynyl: C#CC(NC(=O)c1ccccc1)S(C)(=O)=O | C#CC(NC(=O)c1c[c]ccc1)S(C)(=O)=O + [H] | 113.1
acetamido: CC(=O)NC(NC(=O)c1ccccc1)S(C)(=O)=O | CC(=O)NC(NC(=O)c1c[c]ccc1)S(C)(=O)=O + [H] | 112.9
carboxy: CS(=O)(=O)C(NC(=O)c1ccccc1)C(=O)O | CS(=O)(=O)C(NC(=O)c1c[c]ccc1)C(=O)O + [H] | 113.1

substituent: molecule | product | bond dissociation enthalpy (kcal/mol)
4-nitrophenyl: C=CC(OC(=O)CCN)c1ccc([N+](=O)[O-])cc1 | C=C[C](OC(=O)CCN)c1ccc([N+](=O)[O-])cc1 + [H] | 81.7
H: C=CCOC(=O)CCN | C=C[CH]OC(=O)CCN + [H] | 83.2
hydroxy: C=CC(O)OC(=O)CCN | C=C[C](O)OC(=O)CCN + [H] | 86.4
4-methylphenyl: C=CC(OC(=O)CCN)c1ccc(C)cc1 | C=C[C](OC(=O)CCN)c1ccc(C)cc1 + [H] | 82.4
phenoxy: C=CC(OC(=O)CCN)Oc1ccccc1 | C=C[C](OC(=O)CCN)Oc1ccccc1 + [H] | 88.0
propynyl: C=CC(C#CC)OC(=O)CCN | C=C[C](C#CC)OC(=O)CCN + [H] | 78.7
fluoro: C=CC(F)OC(=O)CCN | C=C[C](F)OC(=O)CCN + [H] | 89.2

Deprotonation enthalpy

substituent: molecule | product | deprotonation enthalpy (kcal/mol)
dimethylamino: CC(=O)OCC(O)CN(C)C | CC(=O)OCC([O-])CN(C)C | 367.3
hydroxy: CC(=O)OCC(O)CO | CC(=O)OCC([O-])CO | 359.1
fluoro: CC(=O)OCC(O)CF | CC(=O)OCC([O-])CF | 363.7
H: CC(=O)OCC(C)O | CC(=O)OCC(C)[O-] | 367.9
ethyl: CCCC(O)COC(C)=O | CCCC([O-])COC(C)=O | 367.5
methoxycarbonyl: COC(=O)CC(O)COC(C)=O | COC(=O)CC([O-])COC(C)=O | 363.8
vinyl: C=CCC(O)COC(C)=O | C=CCC([O-])COC(C)=O | 365.5
methylsulfonyl: CC(=O)OCC(O)CS(C)(=O)=O | CC(=O)OCC([O-])CS(C)(=O)=O | 351.1
bromo: CC(=O)OCC(O)CBr | CC(=O)OCC([O-])CBr | 358.3
chloro: CC(=O)OCC(O)CCl | CC(=O)OCC([O-])CCl | 360.4
cyano: CC(=O)OCC(O)CC#N | CC(=O)OCC([O-])CC#N | 355.0
cyclopropyl: CC(=O)OCC(O)CC1CC1 | CC(=O)OCC([O-])CC1CC1 | 367.6
benzyl: CC(=O)OCC(O)CCc1ccccc1 | CC(=O)OCC([O-])CCc1ccccc1 | 363.3
ethynyl: C#CCC(O)COC(C)=O | C#CCC([O-])COC(C)=O | 364.7
hydroxymethyl: CC(=O)OCC(O)CCO | CC(=O)OCC([O-])CCO | 354.8
methoxy: COCC(O)COC(C)=O | COCC([O-])COC(C)=O | 368.7
carbamoyl: CC(=O)OCC(O)CC(N)=O | CC(=O)OCC([O-])CC(N)=O | 351.8
acetyl: CC(=O)CC(O)COC(C)=O | CC(=O)CC([O-])COC(C)=O | 360.1
trifluoromethyl: CC(=O)OCC(O)CC(F)(F)F | CC(=O)OCC([O-])CC(F)(F)F | 360.1
acetoxy: CC(=O)OCC(O)COC(C)=O | CC(=O)OCC([O-])COC(C)=O | 361.9